Binding of pairs of molecules, computed (isolated molecules, best geometry found, against the relaxed molecules far apart, machine-learned potential, ±0.4 kJ/mol)

pair: energy gained on contact (kJ/mol); closest contact
- SC/C=C/Br with Br: 15.1; Br···H 2.69 Å

12
SC/C=C/Br and Br, energy gained on contact 15.1 kJ/mol
S -1.731 -1.626 -0.511
C -1.142 -0.017 -1.125
C -0.521 0.783 -0.031
C 0.763 1.120 -0.058
Br 1.595 2.041 1.363
H -0.563 -2.003 0.025
H -0.451 -0.160 -1.953
H -2.037 0.474 -1.508
H -1.141 1.039 0.818
H 1.440 0.878 -0.864
Br 1.902 -1.973 1.867
H 1.887 -0.557 1.978